## Reaction energies (calculated, isolated molecules, 298.15 K, ±2 kJ/mol)

reaction: type | ΔH (kJ/mol) | ΔG (kJ/mol)
COC(=O)CSC + methane (C) ⇌ methyl acetate (COC(C)=O) + dimethyl sulfide (CSC): exchange of groups with methane | 7 | -3
COC(=O)CSC + methane (C) ⇌ CCSC + methyl formate (COC=O): exchange of groups with methane | 35 | 26
COC(=O)CSC + chlorine (ClCl) ⇌ CSCC(=O)OCCl + hydrogen chloride (Cl): chlorination of a saturated carbon | -118 | -115
COC(=O)CSC + chlorine (ClCl) ⇌ COC(=O)C(Cl)SC + hydrogen chloride (Cl): chlorination of a saturated carbon | -107 | -104